# Geometry, computed (isolated molecules, Å, at the energy minimum)

29
C11H14N2O2
H -0.054 -2.509 -0.593
C -0.780 0.655 -1.721
C -0.944 1.383 -3.050
H -1.764 0.508 -1.269
C 1.359 -0.741 -2.296
O 0.263 1.912 -3.551
H 2.577 -1.837 -0.887
H 0.295 1.478 4.840
H 0.895 1.191 -3.680
H -1.891 -1.008 3.425
H -0.988 0.458 5.122
O 2.002 -0.334 -3.237
C -0.855 -1.274 1.566
N -0.505 1.017 4.439
N 1.700 -1.443 -1.184
C 0.181 -0.857 0.733
H -1.415 0.715 -3.781
H -1.609 2.234 -2.912
H -1.498 -2.087 1.252
C 0.352 -1.497 -0.612
C 1.001 0.181 1.172
C 0.790 0.786 2.402
H -0.709 -1.330 -2.549
C -1.078 -0.671 2.796
H -0.206 1.289 -1.044
C -0.118 -0.699 -1.883
C -0.254 0.369 3.231
H 1.437 1.592 2.724
H 1.816 0.521 0.547

Structure: Nc1ccc([C@@H]2NC(=O)[C@@H]2CCO)cc1

29
C11H14N2O2
C 0.211 -1.356 -1.250
H 0.505 2.190 2.470
C -0.376 -1.845 -2.406
N -1.334 -1.466 -4.601
C -0.612 0.399 -3.230
H 1.214 1.612 0.098
H 0.121 1.946 -1.948
H -0.922 1.089 -4.005
C -0.800 -0.970 -3.412
C 1.518 -0.412 1.995
H -1.329 1.871 4.182
H -1.474 0.199 3.648
C 0.396 0.014 -1.061
O 1.912 -0.925 3.018
H 0.535 -2.051 -0.485
H -0.504 -2.911 -2.539
N 2.097 -0.210 0.783
H -1.925 -0.818 -5.094
H -1.107 1.915 1.808
O 0.264 0.745 4.641
H -0.572 -0.471 1.396
C 0.979 0.551 0.208
C -0.778 1.042 3.741
H 0.803 0.029 4.276
C 0.218 0.267 1.544
H 3.032 -0.387 0.455
H -1.768 -2.370 -4.518
C -0.286 1.445 2.355
C -0.019 0.879 -2.069

Structure: Nc1ccc([C@@H]2NC(=O)[C@H]2CCO)cc1